## Reaction enthalpies from bond strengths, calculated (isolated molecules, 298.15 K, bond dissociation enthalpies in kJ/mol, ±1.9 kJ/mol)

O=C(CF)NCBr + S → O=C(CF)NCS + Br; broken C-Br in O=C(CF)NCBr 267, S-H in S 380; formed C-S in O=C(CF)NCS 287, Br-H in Br 365; ΔH 647 - 652 = -5 kJ/mol